A distorted molecule, computed positions (Å), relaxed positions (Å), forces (eV/Å, ±0.009) and work on the way back, half of force times distance (eV). Atoms in the order of the SMILES, hydrogens last

**O[C@@H](/C=C/OC(F)(F)F)[C@@H]1CO1**

atom x y z x0 y0 z0 Fx Fy Fz work
O1 1.127 1.512 0.258 1.127 1.512 0.258 -0.047 -0.023 0.020 0.000
C2 0.064 0.816 0.882 0.064 0.816 0.882 0.164 0.120 -0.051 0.000
C3 -0.626 -0.033 -0.133 -0.626 -0.033 -0.133 -0.546 -0.587 -0.566 0.000
C4 -0.210 -0.121 -1.387 -0.210 -0.121 -1.387 0.186 -0.396 -1.752 0.000
O5 -0.844 -0.935 -2.425 -0.900 -0.935 -2.273 -3.632 0.864 12.379 1.042
C6 -0.432 -0.943 -3.536 -0.432 -0.943 -3.536 2.850 0.080 -7.280 0.000
F7 -1.205 -1.737 -4.249 -1.205 -1.737 -4.249 -0.236 -0.529 -1.164 0.000
F8 0.823 -1.391 -3.606 0.823 -1.391 -3.606 1.059 -0.264 -0.686 0.000
F9 -0.442 0.271 -4.086 -0.442 0.271 -4.086 0.267 0.788 -1.003 0.000
C10 0.596 -0.021 2.013 0.596 -0.021 2.013 -0.010 -0.056 0.042 0.000
C11 -0.123 -0.118 3.280 -0.123 -0.118 3.280 0.001 -0.016 0.001 0.000
O12 1.014 0.741 3.150 1.014 0.741 3.150 -0.018 0.001 -0.062 0.000
H13 1.580 2.009 0.944 1.580 2.009 0.944 0.004 -0.001 -0.001 0.000
H14 -0.653 1.528 1.307 -0.653 1.528 1.307 -0.026 -0.026 -0.033 0.000
H15 -1.495 -0.593 0.187 -1.495 -0.593 0.187 -0.006 0.011 0.050 0.000
H16 0.642 0.412 -1.781 0.642 0.412 -1.781 -0.010 0.022 0.102 0.000
H17 1.281 -0.812 1.726 1.281 -0.812 1.726 0.004 0.003 -0.001 0.000
H18 -1.069 0.396 3.390 -1.069 0.396 3.390 -0.009 0.010 0.006 0.000
H19 0.029 -0.981 3.913 0.029 -0.981 3.913 0.004 -0.002 0.003 0.000

Sum of the work: 1.042 eV. Energy above the relaxed shape: 0.908 eV